## Computed electron affinities of radicals (isolated molecules, 298.15 K, ±2 kJ/mol)

radical: anion, electron affinity (kJ/mol)
[NH]CC1CC(CO)CCC1=O: [NH-]CC1CC(CO)CCC1=O, 102.9
[NH]CC1CC(Cl)CCC1=O: [NH-]CC1CC(Cl)CCC1=O, 114.5
[NH]CC1CC(Cc2ccccc2)CCC1=O: [NH-]CC1CC(Cc2ccccc2)CCC1=O, 128.6
NC[C]1CC(Cc2ccccc2)CCC1=O: NC[C-]1CC(Cc2ccccc2)CCC1=O, 175.7
NCC1CC(Cc2ccccc2)C[CH]C1=O: NCC1CC(Cc2ccccc2)C[CH-]C1=O, 184.9
NC[C]1CC(CO)CCC1=O: NC[C-]1CC(CO)CCC1=O, 185.1
NCC1CC(CO)C[CH]C1=O: NCC1CC(CO)C[CH-]C1=O, 185.7
NC[C]1CC(Cl)CCC1=O: NC[C-]1CC(Cl)CCC1=O, 201.8
NCC1CC(Cl)C[CH]C1=O: NCC1CC(Cl)C[CH-]C1=O, 204.7
NCC1CC(C[O])CCC1=O: NCC1CC(C[O-])CCC1=O, 211.5